Reaction thermochemistry, computed (gas phase, 298.15 K, ±3 kJ/mol):

| reaction | type | heat of reaction (kJ/mol) | ΔG (kJ/mol) | log10 K |
| --- | --- | --- | --- | --- |
| CC(=O)CC(C)(C)C + chlorine, ClCl -> CC(C)(C)CC(=O)CCl + hydrogen chloride, Cl | chlorination of a saturated carbon | -104.5 | -101.2 | 17.7 |
| CC(=O)CC(C)(C)C + hydrogen cyanide, C#N -> CC(C)(C)CC(C)(O)C#N | addition of hydrogen cyanide to the carbonyl group | -34.3 | 16.8 | -2.9 |